Calculated isomers (gas phase, 298.15 K, from a machine-learned potential, ±0.2 kcal/mol):

C8H15NO3:

isomer: enthalpy above the lowest of these (kcal/mol)
CCO[C@@H]1CN[C@H](C(=O)OC)C1: 0.0
CCO[C@@H]1CN[C@@H](C(=O)OC)C1: 1.3

C6H10NO4P:

CP(C)COC(=O)/C=C/[N+](=O)[O-]: 0.0
CP(C)COC(=O)/C=C\[N+](=O)[O-]: 4.4